Geometry (computed, isolated molecules, Å, at the energy minimum):

12
C3H3F3O3
O -0.00 -0.92 1.11
F -0.55 -1.73 -1.73
C 0.00 0.45 1.51
H 0.77 0.74 3.23
C 0.33 0.06 0.16
H -0.98 0.84 1.73
O 1.02 0.87 2.31
F 0.67 -0.18 -2.56
C -0.50 -0.42 -1.96
F -1.47 -0.08 -2.77
O -0.63 0.31 -0.82
H 1.35 0.05 -0.20

Structure: O[C@@H]1O[C@H]1OC(F)(F)F

41
C12H20F3N3O3
H 1.86 1.61 0.92
C -0.72 -1.45 3.15
H 0.33 -1.56 0.47
C 1.60 -0.71 -1.45
H -2.33 2.93 3.10
H 1.47 -2.75 -3.35
H 2.00 -0.12 1.29
H 2.21 0.68 -2.99
H 2.07 -1.47 -0.82
H -3.86 1.71 1.72
C 1.34 0.66 0.90
C 0.84 0.22 -0.49
H 0.22 -0.80 -3.11
H -2.89 0.75 2.86
O 2.06 2.66 -1.08
C 0.24 1.37 -1.27
C 0.43 -1.40 -2.23
N 0.69 -2.75 -2.70
C -2.85 1.41 1.99
C -0.24 -0.76 -0.02
H -1.21 -2.37 -1.13
H 3.47 0.32 -1.81
H -0.20 1.67 1.93
C -0.94 -0.06 1.14
F -0.74 -0.51 4.10
H 3.04 -0.88 -3.03
C -2.23 0.67 0.81
N 0.75 2.50 -1.57
C -0.82 -1.37 -1.28
F 0.56 -1.74 2.90
H 0.95 -3.35 -1.93
O -1.42 -1.13 2.07
H -2.95 -0.06 0.45
H -0.75 1.27 -1.69
H -1.62 -0.77 -1.72
O -2.05 2.56 2.26
C 2.64 -0.11 -2.37
H -2.05 1.39 0.02
F -1.27 -2.55 3.68
N 0.10 0.74 1.70
H 2.28 3.54 -1.39

Structure: C[C@@H]1[C@@H](N)C[C@H]2[C@@]1(/C=N\O)CN[C@]2(CCO)OC(F)(F)F

41
C12H20F3N3O3
H 0.53 2.76 1.58
H 2.67 0.07 -0.43
H 0.41 3.01 -0.93
H -1.73 1.03 -1.60
H -0.66 1.29 0.96
C 1.14 -1.22 0.18
C 1.42 2.92 0.97
H 1.72 -1.88 0.83
F 1.22 0.12 -3.98
C -0.11 -0.84 2.27
H -2.22 -1.56 1.02
H -0.32 -3.43 -0.47
O 0.06 -0.03 4.31
H -3.35 -1.27 -2.37
H 2.12 2.60 -1.01
C -0.23 -0.84 0.78
H 1.01 -1.71 -0.79
H -1.11 -1.34 -1.78
H -3.86 -1.25 -0.82
N -3.13 -1.59 -1.44
C -0.49 0.57 0.17
F 2.73 0.73 -2.58
H 0.10 0.85 4.69
C 1.44 0.90 -2.93
C -1.84 -1.08 -1.01
H -0.85 -3.63 1.20
C 0.82 0.95 -0.54
C -1.74 0.41 -0.70
N -0.08 0.24 2.94
H -2.62 0.70 -0.11
H -0.01 -1.80 2.78
F 1.32 2.16 -3.34
N 1.78 0.08 0.06
H -2.01 -3.73 -0.12
H 1.60 4.00 0.93
O 2.56 2.36 1.59
C 1.20 2.42 -0.45
C -1.40 -1.72 0.31
H 2.43 1.40 1.55
O 0.59 0.57 -1.97
C -1.12 -3.21 0.23

Structure: C[C@@H]1[C@@H](N)C[C@H]2[C@]1(/C=N/O)CN[C@@]2(CCO)OC(F)(F)F

41
C12H20F3N3O3
H 1.69 -1.33 -0.95
H 1.06 2.71 -1.51
C -1.44 -0.35 -1.70
N 1.51 0.80 -0.90
C 0.57 3.46 0.19
H 1.02 -0.58 -2.42
H -2.06 -2.88 -1.23
H -3.29 -2.24 0.53
C -0.95 -0.17 1.69
H 2.35 2.62 1.00
C -1.51 -1.53 1.25
F 3.51 -1.02 2.15
C -0.61 -1.94 0.08
H -0.97 1.31 0.08
C 1.05 -0.53 -1.33
C -1.10 -3.11 -0.75
F 3.16 1.01 2.75
N -1.21 -0.37 -2.95
O -2.38 -0.08 -3.67
H 2.50 0.95 -1.03
C 3.03 0.15 1.74
H 0.74 4.41 0.68
C -0.35 -0.63 -0.70
H -2.44 -0.15 -1.33
H -1.73 0.45 2.13
H -0.51 3.28 0.18
H -3.46 -1.02 1.58
N -2.90 -1.35 0.81
H -0.39 -3.34 -1.55
H -0.17 -0.31 2.43
C 1.29 2.38 0.99
O 1.77 -0.02 1.35
H -1.22 -4.00 -0.14
H 0.35 -2.21 0.53
H 0.94 2.40 2.02
H -1.42 -2.26 2.06
H -2.07 -0.10 -4.58
F 3.84 0.59 0.76
C 1.09 0.97 0.46
C -0.36 0.46 0.41
O 1.07 3.59 -1.13

Structure: C[C@@H]1[C@H](N)C[C@@H]2[C@@]1(/C=N/O)CN[C@]2(CCO)OC(F)(F)F

12
C3H6N2O
C 0.07 0.23 -1.24
O 0.44 -0.46 2.25
H -1.70 -0.86 -1.32
N -1.10 -0.69 0.55
H 1.84 0.44 0.08
H 0.59 -0.63 -1.67
C 0.77 0.63 0.06
H -0.24 -0.97 2.71
C -0.00 -0.24 1.00
H 0.59 1.68 0.31
N -1.27 -0.14 -0.75
H 0.01 1.02 -1.97

Structure: OC1=NNCC1